Conformers, computed (isolated molecules, atoms numbered as in the SMILES, hydrogens last, ±0.004 eV):

O=C(NO)c1ccccc1OCN1CCC[C@H]2CCCC[C@H]21:

conformer,shape,energy above the lowest (eV)
1,O1-C2-N3-O4 9°; C2-N3-O4-H24 -6°; O1-C2-C5-C6 0°; C9-C10-O11-C12 -65°; C10-O11-C12-N13 -100°; C12 on N13 axial; C18 on C17 equatorial; C21 on C22 axial; C16 on C17 axial; N13 on C22 equatorial; hydrogen bond N3-H···N13 2.26 Å; hydrogen bond O4-H···O1 1.89 Å,0.000
2,O1-C2-N3-O4 8°; C2-N3-O4-H24 -4°; O1-C2-C5-C6 3°; C9-C10-O11-C12 19°; C10-O11-C12-N13 166°; C12 on N13 axial; C18 on C17 equatorial; C21 on C22 axial; C16 on C17 axial; N13 on C22 equatorial; hydrogen bond O4-H···O1 1.91 Å,0.049
3,O1-C2-N3-O4 10°; C2-N3-O4-H24 -5°; O1-C2-C5-C6 10°; C9-C10-O11-C12 -1°; C10-O11-C12-N13 -71°; hydrogen bond O4-H···O1 1.91 Å,0.189
4,O1-C2-N3-O4 -13°; C2-N3-O4-H24 7°; O1-C2-C5-C6 126°; C9-C10-O11-C12 143°; C10-O11-C12-N13 -144°; C12 on N13 axial; C18 on C17 equatorial; C21 on C22 axial; C16 on C17 axial; N13 on C22 equatorial; hydrogen bond O4-H···O1 1.95 Å,0.241
5,O1-C2-N3-O4 -153°; C2-N3-O4-H24 -89°; O1-C2-C5-C6 36°; C9-C10-O11-C12 -20°; C10-O11-C12-N13 -166°,0.304

O=C(NO)c1ccccc1OCN1CCC[C@H]2CCCC[C@@H]21:

conformer,shape,energy above the lowest (eV)
1,O1-C2-N3-O4 3°; C2-N3-O4-H24 -2°; O1-C2-C5-C6 -23°; C9-C10-O11-C12 -70°; C10-O11-C12-N13 -102°; C12 on N13 equatorial; C18 on C17 equatorial; C21 on C22 equatorial; C16 on C17 equatorial; N13 on C22 equatorial; hydrogen bond N3-H···N13 1.87 Å; hydrogen bond O4-H···O1 1.92 Å,0.000
2,O1-C2-N3-O4 -156°; C2-N3-O4-H24 -87°; O1-C2-C5-C6 36°; C9-C10-O11-C12 -59°; C10-O11-C12-N13 -106°; C12 on N13 equatorial; C18 on C17 equatorial; C21 on C22 equatorial; C16 on C17 equatorial; N13 on C22 equatorial,0.050
3,O1-C2-N3-O4 10°; C2-N3-O4-H24 -6°; O1-C2-C5-C6 7°; C9-C10-O11-C12 -8°; C10-O11-C12-N13 77°; C12 on N13 equatorial; C18 on C17 equatorial; C21 on C22 equatorial; C16 on C17 equatorial; N13 on C22 equatorial; hydrogen bond O4-H···O1 1.91 Å,0.055
4,O1-C2-N3-O4 10°; C2-N3-O4-H24 -6°; O1-C2-C5-C6 8°; C9-C10-O11-C12 -21°; C10-O11-C12-N13 -165°; hydrogen bond O4-H···O1 1.92 Å,0.153
5,O1-C2-N3-O4 10°; C2-N3-O4-H24 -6°; O1-C2-C5-C6 7°; C9-C10-O11-C12 -11°; C10-O11-C12-N13 77°; hydrogen bond O4-H···O1 1.91 Å,0.282

O=C(NO)c1snnc1Br:

conformer,shape,energy above the lowest (eV)
1,O1-C2-N3-O4 7°; C2-N3-O4-H12 -4°; O1-C2-C5-S6 2°; hydrogen bond O4-H···O1 1.97 Å,0.000
2,O1-C2-N3-O4 9°; C2-N3-O4-H12 -3°; O1-C2-C5-S6 144°; hydrogen bond O4-H···O1 1.97 Å,0.121
3,O1-C2-N3-O4 -152°; C2-N3-O4-H12 -109°; O1-C2-C5-S6 40°,0.147
4,O1-C2-N3-O4 -156°; C2-N3-O4-H12 -122°; O1-C2-C5-S6 162°,0.191
5,O1-C2-N3-O4 -162°; C2-N3-O4-H12 -115°; O1-C2-C5-S6 -67°,0.257

O=C(NS(=O)(=O)c1cnco1)OC1CCCCC1:

conformer,shape,energy above the lowest (eV)
1,O1-C2-N3-S4 -179°; C2-N3-S4-O5 49°; N3-S4-C7-C8 128°; O1-C2-O12-C13 -1°; C2-O12-C13-C14 157°; O12 on C13 axial,0.000
2,O1-C2-N3-S4 -1°; C2-N3-S4-O5 -52°; N3-S4-C7-C8 -109°; O1-C2-O12-C13 1°; C2-O12-C13-C14 -157°; O12 on C13 equatorial,0.037
3,O1-C2-N3-S4 -2°; C2-N3-S4-O5 177°; N3-S4-C7-C8 -110°; O1-C2-O12-C13 -1°; C2-O12-C13-C14 157°; O12 on C13 equatorial,0.037
4,O1-C2-N3-S4 0°; C2-N3-S4-O5 52°; N3-S4-C7-C8 108°; O1-C2-O12-C13 3°; C2-O12-C13-C14 81°; O12 on C13 axial,0.058
5,O1-C2-N3-S4 -172°; C2-N3-S4-O5 38°; N3-S4-C7-C8 -103°; O1-C2-O12-C13 3°; C2-O12-C13-C14 156°; O12 on C13 axial,0.070